Calculated bond dissociation enthalpies (isolated molecules, 298.15 K, some bonds left out, machine-learned potential, ±0.5 kcal/mol)

O=CC(=O)CCC(=O)CC(=O)O:

bond	radicals formed	bond dissociation enthalpy (kcal/mol)
C-C	[CH]=O (formyl radical) + O=[C]CCC(=O)CC(=O)O	73.5
C-C	O=[C]C=O + [CH2]CC(=O)CC(=O)O	85.8
C-C	[CH2]C(=O)C=O + [CH2]C(=O)CC(=O)O	78.8
C-C	[CH2]CC(=O)C=O + O=[C]CC(=O)O	86.7
C-C	O=[C]CCC(=O)C=O + [CH2]C(=O)O	79.9
C-C	[CH2]C(=O)CCC(=O)C=O + O=[C]O	85.3
C-O	O=[C]CC(=O)CCC(=O)C=O + [OH] (hydroxyl radical)	109.1
C-H	O=[C]C(=O)CCC(=O)CC(=O)O + [H] (hydrogen atom)	88.6
C-H	O=CC(=O)[CH]CC(=O)CC(=O)O + [H] (hydrogen atom)	92.5
C-H	O=CC(=O)C[CH]C(=O)CC(=O)O + [H] (hydrogen atom)	93.7
C-H	O=CC(=O)CCC(=O)[CH]C(=O)O + [H] (hydrogen atom)	92.0
O-H	[O]C(=O)CC(=O)CCC(=O)C=O + [H] (hydrogen atom)	110.7

O=CC(=O)CCC(=O)Cl:

bond	radicals formed	bond dissociation enthalpy (kcal/mol)
C-C	[CH]=O (formyl radical) + O=[C]CCC(=O)Cl	73.6
C-C	O=[C]C=O + [CH2]CC(=O)Cl	84.1
C-C	[CH2]C(=O)C=O + [CH2]C(=O)Cl	79.0
C-C	[CH2]CC(=O)C=O + O=[C]Cl	87.2
C-Cl	O=[C]CCC(=O)C=O + [Cl] (chlorine atom)	84.9
C-H	O=[C]C(=O)CCC(=O)Cl + [H] (hydrogen atom)	89.2
C-H	O=CC(=O)[CH]CC(=O)Cl + [H] (hydrogen atom)	92.7
C-H	O=CC(=O)C[CH]C(=O)Cl + [H] (hydrogen atom)	95.0

O=CCCC(=O)B(O)O:

bond	radicals formed	bond dissociation enthalpy (kcal/mol)
C-C	[CH]=O (formyl radical) + [CH2]CC(=O)B(O)O	82.6
C-C	[CH2]C=O + [CH2]C(=O)B(O)O	74.3
C-C	[CH2]CC=O + O=[C]B(O)O	79.1
C-B	O=[C]CCC=O + O[B]O	91.4
B-O	O=CCCC(=O)[B]O + [OH] (hydroxyl radical)	146.5
C-H	O=[C]CCC(=O)B(O)O + [H] (hydrogen atom)	88.1
C-H	O=C[CH]CC(=O)B(O)O + [H] (hydrogen atom)	89.1
C-H	O=CC[CH]C(=O)B(O)O + [H] (hydrogen atom)	89.4
O-H	[O]B(O)C(=O)CCC=O + [H] (hydrogen atom)	106.7

O=CCCC(=O)Br:

bond	radicals formed	bond dissociation enthalpy (kcal/mol)
C-C	[CH]=O (formyl radical) + [CH2]CC(=O)Br	84.2
C-C	[CH2]C=O + [CH2]C(=O)Br	79.2
C-Br	O=[C]CCC=O + [Br] (bromine atom)	69.9
C-H	O=[C]CCC(=O)Br + [H] (hydrogen atom)	90.5
C-H	O=C[CH]CC(=O)Br + [H] (hydrogen atom)	92.8
C-H	O=CC[CH]C(=O)Br + [H] (hydrogen atom)	94.3

O=CCCC(=O)C(F)F:

bond	radicals formed	bond dissociation enthalpy (kcal/mol)
C-C	[CH]=O (formyl radical) + [CH2]CC(=O)C(F)F	84.0
C-C	[CH2]C=O + [CH2]C(=O)C(F)F	77.1
C-C	[CH2]CC=O + O=[C]C(F)F	87.8
C-C	O=[C]CCC=O + F[CH]F	82.8
C-F	O=CCCC(=O)[CH]F + [F] (fluorine atom)	107.4
C-H	O=[C]CCC(=O)C(F)F + [H] (hydrogen atom)	89.9
C-H	O=C[CH]CC(=O)C(F)F + [H] (hydrogen atom)	92.2
C-H	O=CC[CH]C(=O)C(F)F + [H] (hydrogen atom)	92.3
C-H	O=CCCC(=O)[C](F)F + [H] (hydrogen atom)	93.6

O=CCCC(=O)C=O:

bond	radicals formed	bond dissociation enthalpy (kcal/mol)
C-C	[CH]=O (formyl radical) + [CH2]CC(=O)C=O	84.5
C-C	[CH2]C=O + [CH2]C(=O)C=O	77.0
C-C	[CH2]CC=O + O=[C]C=O	84.5
C-C	O=[C]CCC=O + [CH]=O (formyl radical)	73.5
C-H	O=[C]CCC(=O)C=O + [H] (hydrogen atom)	90.4
C-H	O=C[CH]CC(=O)C=O + [H] (hydrogen atom)	92.8
C-H	O=CC[CH]C(=O)C=O + [H] (hydrogen atom)	92.2
C-H	O=[C]C(=O)CCC=O + [H] (hydrogen atom)	89.0